A distorted molecule, computed positions (Å) and forces (eV/Å, ±0.009). Atoms in the order of the SMILES, hydrogens last

C=CC/N=C/C=C\C(C)=O:

Energy above the relaxed shape: 10.795 eV

atom x y z Fx Fy Fz
C1 -2.748 2.848 -1.868 4.363 -25.520 5.582
C2 -2.782 2.040 -0.627 -1.206 4.671 -3.967
C3 -2.645 0.536 -0.364 8.706 8.358 -0.660
N4 -1.534 0.679 0.715 3.504 -5.037 -2.166
C5 -0.401 -0.223 0.334 -6.943 4.298 -0.546
C6 0.603 -0.312 1.197 2.900 1.167 6.101
C7 1.844 -0.853 1.330 -11.194 -0.104 -13.616
C8 2.190 -1.713 0.258 3.565 -0.048 -1.679
C9 3.517 -2.315 0.220 -5.856 10.947 17.879
O10 1.615 -1.790 -0.769 -3.664 -0.167 -3.359
H11 -2.566 2.095 -2.811 -0.391 2.084 2.031
H12 -2.914 3.628 -2.095 -3.700 18.559 -4.013
H13 -2.971 2.742 0.190 0.024 -0.919 0.472
H14 -2.263 0.110 -1.185 0.857 -2.087 -2.943
H15 -3.373 0.184 0.061 -7.882 -3.922 4.150
H16 -0.412 -0.682 -0.590 -0.207 -0.894 -1.768
H17 0.289 0.148 2.133 0.083 0.519 0.021
H18 2.356 -0.913 2.004 9.381 -0.158 13.748
H19 4.323 -1.305 0.412 -2.187 -2.520 0.122
H20 3.568 -2.880 1.120 0.861 -0.723 0.833
H21 3.954 -2.632 -0.400 8.985 -8.505 -16.219